Bond dissociation enthalpy by substituent, computed (isolated molecules, 298.15 K, machine-learned potential, ±1.9 kJ/mol)

substituent: molecule | product | bond dissociation enthalpy (kJ/mol)
H: N#CN1CCNCC1 | N#CN1C[CH]NCC1 + [H] | 389.0
ethyl: CCN1CCN(C#N)CC1 | CCN1[CH]CN(C#N)CC1 + [H] | 389.4
vinyl: C=CN1CCN(C#N)CC1 | C=CN1[CH]CN(C#N)CC1 + [H] | 390.0
acetyl: CC(=O)N1CCN(C#N)CC1 | CC(=O)N1[CH]CN(C#N)CC1 + [H] | 391.2
hydroxy: N#CN1CCN(O)CC1 | N#CN1C[CH]N(O)CC1 + [H] | 404.5